Computed conformers (gas phase, atoms numbered as in the SMILES, hydrogens last, ±0.1 kcal/mol):

**C#CC[C@@H]1CN1c1ccco1**

conformer  shape                                relative energy (kcal/mol)
1          C2-C3-C4-C5 153°; C5-N6-C7-C8 111°   0.00
2          C2-C3-C4-C5 -89°; C5-N6-C7-C8 -144°  0.06
3          C2-C3-C4-C5 154°; C5-N6-C7-C8 -146°  0.44
4          C2-C3-C4-C5 -91°; C5-N6-C7-C8 38°    0.52
5          C2-C3-C4-C5 -93°; C5-N6-C7-C8 -161°  1.53

**C#CC[N@@]1C[C@@H]1C(=O)O**

conformer  shape                                                                                  relative energy (kcal/mol)
1          C2-C3-N4-C5 -34°; C5-C6-C7-O8 118°; C6-C7-O9-H16 -6°; hydrogen bond O9-H···N4 1.99 Å   0.00
2          C2-C3-N4-C5 -151°; C5-C6-C7-O8 116°; C6-C7-O9-H16 -7°; hydrogen bond O9-H···N4 2.00 Å  0.90
3          C2-C3-N4-C5 85°; C5-C6-C7-O8 118°; C6-C7-O9-H16 -7°; hydrogen bond O9-H···N4 2.00 Å    1.03
4          C2-C3-N4-C5 -32°; C5-C6-C7-O8 -25°; C6-C7-O9-H16 -179°                                 1.45
5          C2-C3-N4-C5 -150°; C5-C6-C7-O8 -25°; C6-C7-O9-H16 -179°                                2.56

**C#CC[N@@]1C[C@@H]1C(C)(C)C**

conformer  shape                                relative energy (kcal/mol)
1          C2-C3-N4-C5 -35°; C5-C6-C7-C8 -145°  0.00
2          C2-C3-N4-C5 -151°; C5-C6-C7-C8 -26°  0.34
3          C2-C3-N4-C5 83°; C5-C6-C7-C8 -25°    0.74

**C#CC[N@@]1C[C@H]1C(C)(C)C**

conformer  shape                               relative energy (kcal/mol)
1          C2-C3-N4-C5 -151°; C5-C6-C7-C8 40°  0.00
2          C2-C3-N4-C5 81°; C5-C6-C7-C8 134°   0.68
3          C2-C3-N4-C5 15°; C5-C6-C7-C8 -92°   1.55

**C#CC[N@@]1C[C@@H]1F**

conformer  shape             relative energy (kcal/mol)
1          C2-C3-N4-C5 -35°  0.00
2          C2-C3-N4-C5 81°   1.42

**C#CC[N@@]1C[C@@H]1N**

conformer  shape                                  relative energy (kcal/mol)
1          C2-C3-N4-C5 -36°; C5-C6-N7-H14 -35°    0.00
2          C2-C3-N4-C5 -151°; C5-C6-N7-H14 -150°  0.43
3          C2-C3-N4-C5 82°; C5-C6-N7-H14 -31°     0.70
4          C2-C3-N4-C5 -36°; C5-C6-N7-H14 -38°    1.01
5          C2-C3-N4-C5 83°; C5-C6-N7-H14 78°      2.00